**Calculated proton affinity by substituent (isolated molecules, 298.15 K, ±0.018 eV)**

substituent: molecule; product; proton affinity (eV)
cyano: CSSCC#N; CS[SH+]CC#N; 7.731
fluoro: CSSCF; CS[SH+]CF; 7.894
difluoromethyl: CSSCC(F)F; CS[SH+]CC(F)F; 8.092
cyanomethyl: CSSCCC#N; CS[SH+]CCC#N; 8.153
4-nitrophenyl: CSSCc1ccc([N+](=O)[O-])cc1; CS[SH+]Cc1ccc([N+](=O)[O-])cc1; 8.192
4-cyanophenyl: CSSCc1ccc(C#N)cc1; CS[SH+]Cc1ccc(C#N)cc1; 8.216
ethynyl: C#CCSSC; C#CC[SH+]SC; 8.249
chloromethyl: CSSCCCl; CS[SH+]CCCl; 8.276
carboxy: CSSCC(=O)O; CS[SH+]CC(=O)O; 8.282
4-pyridyl: CSSCc1ccncc1; CS[SH+]Cc1ccncc1; 8.288
4-chlorophenyl: CSSCc1ccc(Cl)cc1; CS[SH+]Cc1ccc(Cl)cc1; 8.423
propynyl: CC#CCSSC; CC#CC[SH+]SC; 8.442
isopropenyl: C=C(C)CSSC; C=C(C)C[SH+]SC; 8.453
acetyl: CSSCC(C)=O; CS[SH+]CC(C)=O; 8.491
cyclopropyl: CSSCC1CC1; CS[SH+]CC1CC1; 8.534
cyclobutyl: CSSCC1CCC1; CS[SH+]CC1CCC1; 8.581
2-oxopropyl: CSSCCC(C)=O; CS[SH+]CCC(C)=O; 8.634
aminomethyl: CSSCCN; CS[SH+]CCN; 8.653
trimethylsilyl: CSSC[Si](C)(C)C; CS[SH+]C[Si](C)(C)C; 8.697
benzyl: CSSCCc1ccccc1; CS[SH+]CCc1ccccc1; 8.714